# Tautomers (calculated, isolated molecules, 298.15 K, ±0.6 kcal/mol)

tautomer A: tautomer B | ΔH (A to B) (kcal/mol) | ΔG (A to B) (kcal/mol)
- C=C(O)OCC=CC(O)=CC(C)=O: CC(=O)CC(=O)C=CCOC(C)=O | -21.9 | -22.7
- CC(=O)OCC=CC(=O)C=C(C)O: CC(=O)CC(=O)C=CCOC(C)=O | 4.0 | 3.5
- C=C(O)CC(=O)C=CCOC(=C)O: CC(=O)CC(=O)C=CCOC(C)=O | -37.3 | -38.5
- C=C(O)OCC=CC(=O)C=C(C)O: CC(=O)CC(=O)C=CCOC(C)=O | -23.5 | -25.2